## Bond lengths and angles (computed, isolated molecules, atoms numbered as in the SMILES, hydrogens last)

### C=C[C@H](O/C=C/N(C)C)C(N)=O

| bond | length (Å) |
| --- | --- |
| C1=C2 | 1.330 |
| C2-C3 | 1.500 |
| C3-O4 | 1.409 |
| O4-C5 | 1.378 |
| C5=C6 | 1.341 |
| C6-N7 | 1.398 |
| N7-C8 | 1.444 |
| N7-C9 | 1.453 |
| C3-C10 | 1.533 |
| C10-N11 | 1.348 |
| C10=O12 | 1.216 |
| C1-H13 | 1.080 |
| C1-H14 | 1.080 |
| C2-H15 | 1.083 |
| C3-H16 | 1.094 |
| C5-H17 | 1.078 |
| C6-H18 | 1.082 |
| C8-H19 | 1.087 |
| C8-H20 | 1.100 |
| C8-H21 | 1.089 |
| C9-H22 | 1.088 |
| C9-H23 | 1.098 |
| C9-H24 | 1.088 |
| N11-H25 | 1.003 |
| N11-H26 | 1.003 |

| angle | value (degrees) |
| --- | --- |
| C1-C2-C3 | 124.4 |
| C2-C3-O4 | 109.6 |
| C2-C3-C10 | 108.2 |
| O4-C3-C10 | 113.0 |
| C3-O4-C5 | 116.3 |
| O4-C5-C6 | 125.9 |
| C5-C6-N7 | 125.3 |
| C6-N7-C8 | 115.6 |
| C6-N7-C9 | 113.0 |
| C8-N7-C9 | 112.8 |
| C3-C10-N11 | 114.6 |
| C3-C10-O12 | 120.6 |
| N11-C10-O12 | 124.6 |

### C=C[C@H](O/C=C\N(C)C)C(N)=O

| bond | length (Å) |
| --- | --- |
| C1=C2 | 1.330 |
| C2-C3 | 1.499 |
| C3-O4 | 1.417 |
| O4-C5 | 1.369 |
| C5=C6 | 1.334 |
| C6-N7 | 1.414 |
| N7-C8 | 1.454 |
| N7-C9 | 1.462 |
| C3-C10 | 1.533 |
| C10-N11 | 1.346 |
| C10=O12 | 1.218 |
| C1-H13 | 1.080 |
| C1-H14 | 1.080 |
| C2-H15 | 1.082 |
| C3-H16 | 1.096 |
| C5-H17 | 1.083 |
| C6-H18 | 1.084 |
| C8-H19 | 1.098 |
| C8-H20 | 1.088 |
| C8-H21 | 1.088 |
| C9-H22 | 1.085 |
| C9-H23 | 1.097 |
| C9-H24 | 1.089 |
| N11-H25 | 1.012 |
| N11-H26 | 1.004 |

| angle | value (degrees) |
| --- | --- |
| C1-C2-C3 | 124.2 |
| C2-C3-O4 | 109.9 |
| C2-C3-C10 | 109.0 |
| O4-C3-C10 | 112.7 |
| C3-O4-C5 | 114.1 |
| O4-C5-C6 | 120.6 |
| C5-C6-N7 | 123.1 |
| C6-N7-C8 | 112.0 |
| C6-N7-C9 | 113.9 |
| C8-N7-C9 | 111.1 |
| C3-C10-N11 | 116.0 |
| C3-C10-O12 | 119.3 |
| N11-C10-O12 | 124.7 |

### c1coc(-c2ccon2)c1

| bond | length (Å) |
| --- | --- |
| C1:C2 | 1.356 |
| C2:O3 | 1.359 |
| O3:C4 | 1.363 |
| C4-C5 | 1.447 |
| C5:C6 | 1.424 |
| C6:C7 | 1.351 |
| C7:O8 | 1.341 |
| O8:N9 | 1.388 |
| C4:C10 | 1.359 |
| C10:C1 | 1.428 |
| N9:C5 | 1.314 |
| C1-H11 | 1.075 |
| C2-H12 | 1.074 |
| C6-H13 | 1.073 |
| C7-H14 | 1.075 |
| C10-H15 | 1.075 |

| angle | value (degrees) |
| --- | --- |
| C2-C1-C10 | 106.2 |
| C1-C2-O3 | 110.7 |
| C2-O3-C4 | 106.6 |
| O3-C4-C5 | 116.0 |
| O3-C4-C10 | 110.5 |
| C5-C4-C10 | 133.5 |
| C4-C5-C6 | 127.6 |
| C4-C5-N9 | 120.6 |
| C6-C5-N9 | 111.8 |
| C5-C6-C7 | 103.1 |
| C6-C7-O8 | 110.8 |
| C7-O8-N9 | 108.8 |
| O8-N9-C5 | 105.6 |
| C4-C10-C1 | 106.0 |

### CO/N=C\C=C/C(C)(C)C

| bond | length (Å) |
| --- | --- |
| C1-O2 | 1.419 |
| O2-N3 | 1.391 |
| N3=C4 | 1.287 |
| C4-C5 | 1.453 |
| C5=C6 | 1.345 |
| C6-C7 | 1.517 |
| C7-C8 | 1.530 |
| C7-C9 | 1.532 |
| C7-C10 | 1.532 |
| C1-H11 | 1.086 |
| C1-H12 | 1.089 |
| C1-H13 | 1.089 |
| C4-H14 | 1.080 |
| C5-H15 | 1.080 |
| C6-H16 | 1.086 |
| C8-H17 | 1.090 |
| C8-H18 | 1.091 |
| C8-H19 | 1.091 |
| C9-H20 | 1.088 |
| C9-H21 | 1.091 |
| C9-H22 | 1.090 |
| C10-H23 | 1.088 |
| C10-H24 | 1.091 |
| C10-H25 | 1.090 |

| angle | value (degrees) |
| --- | --- |
| C1-O2-N3 | 107.9 |
| O2-N3-C4 | 112.2 |
| N3-C4-C5 | 126.5 |
| C4-C5-C6 | 126.4 |
| C5-C6-C7 | 129.8 |
| C6-C7-C8 | 107.9 |
| C6-C7-C9 | 111.1 |
| C6-C7-C10 | 111.1 |
| C8-C7-C9 | 108.2 |
| C8-C7-C10 | 108.2 |
| C9-C7-C10 | 110.3 |

### CO/N=C\C=C\C(C)(C)C

| bond | length (Å) |
| --- | --- |
| C1-O2 | 1.418 |
| O2-N3 | 1.396 |
| N3=C4 | 1.284 |
| C4-C5 | 1.452 |
| C5=C6 | 1.340 |
| C6-C7 | 1.503 |
| C7-C8 | 1.523 |
| C7-C9 | 1.532 |
| C7-C10 | 1.532 |
| C1-H11 | 1.089 |
| C1-H12 | 1.089 |
| C1-H13 | 1.086 |
| C4-H14 | 1.083 |
| C5-H15 | 1.079 |
| C6-H16 | 1.089 |
| C8-H17 | 1.090 |
| C8-H18 | 1.090 |
| C8-H19 | 1.090 |
| C9-H20 | 1.091 |
| C9-H21 | 1.090 |
| C9-H22 | 1.091 |
| C10-H23 | 1.091 |
| C10-H24 | 1.091 |
| C10-H25 | 1.090 |

| angle | value (degrees) |
| --- | --- |
| C1-O2-N3 | 107.9 |
| O2-N3-C4 | 111.6 |
| N3-C4-C5 | 127.5 |
| C4-C5-C6 | 120.7 |
| C5-C6-C7 | 127.1 |
| C6-C7-C8 | 112.4 |
| C6-C7-C9 | 108.2 |
| C6-C7-C10 | 108.2 |
| C8-C7-C9 | 109.5 |
| C8-C7-C10 | 109.5 |
| C9-C7-C10 | 109.0 |

### C#Cc1cccc(C(=O)c2ncccc2C(C)(C)C)c1

| bond | length (Å) |
| --- | --- |
| C1#C2 | 1.207 |
| C2-C3 | 1.431 |
| C3:C4 | 1.398 |
| C4:C5 | 1.390 |
| C5:C6 | 1.387 |
| C6:C7 | 1.396 |
| C7-C8 | 1.491 |
| C8=O9 | 1.215 |
| C8-C10 | 1.510 |
| C10:N11 | 1.338 |
| N11:C12 | 1.332 |
| C12:C13 | 1.384 |
| C13:C14 | 1.388 |
| C14:C15 | 1.397 |
| C15-C16 | 1.530 |
| C16-C17 | 1.531 |
| C16-C18 | 1.534 |
| C16-C19 | 1.534 |
| C7:C20 | 1.391 |
| C20:C3 | 1.397 |
| C15:C10 | 1.407 |
| C1-H21 | 1.061 |
| C4-H22 | 1.080 |
| C5-H23 | 1.080 |
| C6-H24 | 1.080 |
| C12-H25 | 1.082 |
| C13-H26 | 1.080 |
| C14-H27 | 1.079 |
| C17-H28 | 1.091 |
| C17-H29 | 1.090 |
| C17-H30 | 1.090 |
| C18-H31 | 1.090 |
| C18-H32 | 1.091 |
| C18-H33 | 1.087 |
| C19-H34 | 1.091 |
| C19-H35 | 1.091 |
| C19-H36 | 1.087 |
| C20-H37 | 1.080 |

| angle | value (degrees) |
| --- | --- |
| C1-C2-C3 | 179.8 |
| C2-C3-C4 | 120.4 |
| C2-C3-C20 | 120.1 |
| C4-C3-C20 | 119.4 |
| C3-C4-C5 | 120.2 |
| C4-C5-C6 | 120.2 |
| C5-C6-C7 | 120.0 |
| C6-C7-C8 | 118.4 |
| C6-C7-C20 | 120.0 |
| C8-C7-C20 | 121.5 |
| C7-C8-O9 | 121.4 |
| C7-C8-C10 | 118.0 |
| O9-C8-C10 | 120.5 |
| C8-C10-N11 | 110.0 |